## Calculated geometry (isolated molecules, Å, at the energy minimum)

21
C7H11ClO2
Cl -2.974 -1.348 -0.524
C 1.416 0.236 0.570
C 2.480 -2.099 1.286
H 1.485 0.933 1.406
H 1.978 0.652 -0.266
H -0.957 3.264 -0.184
O -0.767 -0.103 1.339
H -1.625 -1.654 -2.405
O -0.476 1.329 -0.470
H -1.656 -0.393 1.104
C -0.058 0.134 0.156
C 1.996 -1.042 0.969
H 0.502 -0.823 -1.663
H -0.768 2.338 1.320
H 0.665 2.845 0.389
C -0.369 2.502 0.320
H -1.816 0.066 -1.994
C -1.598 -0.922 -1.605
H -0.096 -1.926 -0.428
C -0.263 -0.957 -0.894
H 2.902 -3.029 1.574

Structure: C#CC[C@](O)(CCCl)OC

46
C16H28N2
C -2.285 -2.160 -0.100
C -1.946 0.044 -3.226
H -2.465 -3.547 -1.780
C 1.065 -1.342 -1.940
C 0.209 2.340 1.225
H -0.179 -2.372 0.159
H -1.279 3.506 3.116
C -2.523 -3.546 -0.693
H 1.825 -1.196 0.076
N 0.681 2.928 2.464
H -0.318 4.751 2.310
H 0.814 2.176 3.129
C 3.452 1.028 -0.063
H -2.559 -1.192 1.839
H -1.544 0.318 0.084
H 0.287 1.095 -1.156
C -0.262 3.901 2.989
H -1.916 -2.832 1.925
C 2.373 2.028 0.297
N 1.161 1.351 0.755
C -0.443 -1.661 -1.820
C -0.639 -0.267 0.260
H 3.705 0.440 0.822
H -3.512 -3.911 -0.417
H 0.082 3.159 0.497
H -1.788 -4.258 -0.310
H 1.241 -0.802 -2.871
C 1.625 -0.529 -0.770
H -2.542 0.718 -3.790
C 0.590 0.485 -0.286
H -0.511 -0.357 1.339
H -0.611 -2.653 -2.240
H 2.696 2.691 1.096
H 2.777 0.722 -2.072
H 4.352 1.558 -0.379
H 1.618 -2.280 -2.009
H -3.619 -2.567 1.555
H 3.672 -0.647 -1.428
C -1.268 -0.726 -2.592
C -0.854 -1.665 -0.339
H -2.962 -1.454 -0.593
H 2.149 2.653 -0.586
H 0.089 4.266 3.952
H -0.769 1.863 1.348
C -2.613 -2.182 1.391
C 2.942 0.123 -1.170

Structure: C#C[C@H]1C[C@H]2CCCN(CNC)[C@@H]2C[C@H]1C(C)C

46
C16H28N2
H -1.608 0.409 1.896
H -1.806 -2.241 -0.140
H 0.596 0.544 0.680
C 1.641 2.422 -0.831
H -1.043 -0.528 -1.651
H -2.398 3.666 1.861
C -0.877 -1.728 0.129
C 0.424 0.388 -0.399
N 0.407 1.687 -1.083
H -0.325 -3.549 -3.961
C -0.759 2.494 -0.818
C 1.583 -0.448 -0.950
H 1.551 3.404 -1.300
H 0.369 -3.499 0.167
H -1.918 -0.649 3.273
C -0.860 -1.633 1.668
H 2.719 1.596 -2.477
H -1.146 -2.913 3.389
C -1.155 -2.990 2.302
H -1.644 1.999 -1.216
C 0.053 -2.965 -1.803
H -2.867 -0.831 1.800
H 3.134 0.367 0.286
H -0.637 3.429 -1.381
H -1.721 0.215 -0.211
C -0.884 -0.370 -0.581
C 1.625 -1.817 -0.285
H -2.354 4.371 0.234
C -1.868 -0.609 2.185
N -1.010 2.739 0.602
C 2.908 0.282 -0.784
H 2.426 -2.414 -0.725
C -0.148 -3.273 -2.952
H 3.716 -0.299 -1.234
H 3.749 2.234 -1.194
H 1.864 -1.697 0.775
C -2.270 3.437 0.805
C 0.297 -2.576 -0.410
C 2.835 1.673 -1.394
H -0.256 3.296 0.983
H 0.133 -1.314 1.996
H -2.145 -3.339 2.001
H -0.432 -3.755 2.022
H -3.091 2.787 0.501
H 1.391 -0.584 -2.020
H 1.804 2.581 0.249

Structure: C#C[C@H]1C[C@@H]2CCCN(CNC)[C@H]2C[C@@H]1C(C)C

42
C11H25N3O2S
H 0.060 -2.973 2.812
H -2.140 -1.953 3.177
H 2.432 2.217 -1.946
H -2.816 -0.825 2.001
O 1.935 3.911 -0.847
C -0.719 -1.320 1.675
H 1.208 -2.332 1.633
H 1.122 0.354 -2.316
H 0.861 -0.015 2.433
H -0.310 -0.523 3.637
C 0.301 0.597 -1.636
H -0.745 0.716 2.452
H -0.143 -3.321 1.085
C 2.712 -1.064 -0.606
S -1.233 0.192 -2.541
H -0.257 -1.973 -2.355
C 0.158 -2.562 1.805
C -0.197 -0.216 2.597
O 1.344 -1.388 -0.676
N -1.439 -1.787 -0.652
H 0.979 0.339 0.384
H -2.004 -2.061 -2.636
C 1.813 2.521 -1.098
H -2.274 1.900 -0.593
C -0.809 -0.790 0.225
C 0.501 -0.285 -0.375
N -0.430 2.498 -0.196
H 0.026 2.636 -2.257
H -0.035 3.346 0.186
N -1.801 2.786 -0.467
H 2.197 2.030 -0.204
H -2.534 -2.522 1.562
C -2.141 -1.676 2.123
H 2.980 -0.704 0.393
H 2.994 -0.300 -1.338
H -1.883 3.264 -1.363
H -1.431 0.113 0.283
C -1.223 -1.570 -2.062
H -2.434 -1.776 -0.471
H 1.740 4.383 -1.660
C 0.367 2.105 -1.350
H 3.269 -1.973 -0.819

Structure: CO[C@H]1[C@H]([C@H](CO)NN)SCN[C@H]1C(C)(C)C

42
C11H25N3O2S
C 0.184 -1.818 -2.843
H 2.264 -0.097 -3.446
H -1.072 1.382 -2.479
H -0.406 1.930 5.344
H 1.096 1.076 -1.183
C -1.081 0.328 -2.767
C 2.835 -0.189 0.189
O -0.369 -1.555 0.180
H 1.159 -2.301 -2.776
C -1.876 1.166 2.129
H -2.406 -1.446 -0.208
H 1.879 -1.685 -0.760
C -0.140 -0.167 0.006
H -1.074 0.344 -0.241
H 3.763 -0.740 0.318
H 3.070 0.859 0.001
H -1.978 -1.694 1.499
H -0.494 -2.308 -2.148
H -0.680 -0.477 2.842
H 0.934 0.053 -4.606
H 0.663 1.534 1.003
H 1.290 1.379 -3.496
C -0.526 0.542 2.463
N 2.095 -0.709 -0.928
H -2.419 0.586 1.388
H -0.188 -1.973 -3.857
H -0.005 0.348 5.223
N -0.503 1.106 4.768
C -1.697 -1.929 0.471
H -1.757 -3.006 0.332
H -1.365 0.272 -3.819
C 0.291 -0.316 -2.573
S 1.970 -0.311 1.797
H 1.080 1.234 3.509
C 1.258 0.292 -3.592
C 0.426 0.500 1.268
C 0.844 0.009 -1.163
H -1.857 -0.177 -2.192
O -1.713 2.467 1.597
H -1.111 2.910 2.206
H -2.467 1.186 3.047
N 0.079 1.394 3.493

Structure: CO[C@H]1[C@@H]([C@H](CO)NN)SCN[C@H]1C(C)(C)C

31
C14H16O
C 3.390 -1.521 -0.116
C -2.981 2.707 -0.502
C -0.747 -0.248 -0.189
C 0.686 -0.702 -0.146
O -0.259 1.917 -1.225
H -4.841 3.374 -1.215
C 2.581 -1.675 1.005
H 5.214 -2.032 0.899
H -4.893 1.893 -0.115
H 3.430 -0.816 -2.143
H -1.080 -0.153 1.943
H -1.918 -1.502 1.177
H 1.081 -0.102 -2.168
H -2.425 3.481 -1.017
C -1.621 -0.463 1.046
C 4.821 -1.977 -0.114
C -2.806 0.479 0.819
H -3.468 0.065 0.055
C -0.936 1.246 -0.491
H -1.243 -0.743 -1.035
C 1.248 -1.273 0.993
H 0.652 -1.415 1.883
H 4.915 -2.967 -0.562
H 2.995 -2.115 1.904
C -2.151 1.752 0.293
C -4.307 2.651 -0.616
C 1.494 -0.551 -1.276
H -3.394 0.644 1.719
H -1.708 2.294 1.140
C 2.822 -0.951 -1.257
H 5.449 -1.296 -0.687

Structure: C=C[C@H]1CC[C@H](c2ccc(C)cc2)C1=O